**Isomers (calculated, gas phase, 298.15 K)**

C7H11N2O3P (±0.6 kcal/mol)

{"isomer": "CP(C)c1c(C(=O)O)coc1NN", "relative_enthalpy_kcal_per_mol": 81.9}
{"isomer": "CP(C)/C(=N\\O)c1ncoc1CO", "relative_enthalpy_kcal_per_mol": 110.5}
{"isomer": "CN(C)c1cccnc1P(=O)(O)O", "relative_enthalpy_kcal_per_mol": 0.0}

C14H23N6O3P (±0.3 kcal/mol)

{"isomer": "CCO[C@@H]1NCCC[C@@H]1/C(=N\\OC(=O)Nc1cnnnc1)P(C)C", "relative_enthalpy_kcal_per_mol": 3.0}
{"isomer": "CCO[C@@H]1NCCC[C@H]1/C(=N/OC(=O)Nc1cnnnc1)P(C)C", "relative_enthalpy_kcal_per_mol": 1.0}
{"isomer": "CCO[C@@H]1NCCC[C@@H]1/C(=N/OC(=O)Nc1cnnnc1)P(C)C", "relative_enthalpy_kcal_per_mol": 2.4}
{"isomer": "CCO[C@@H]1NCCC[C@H]1/C(=N\\OC(=O)Nc1cnnnc1)P(C)C", "relative_enthalpy_kcal_per_mol": 0.0}

C13H12O2 (±0.7 kcal/mol)

{"isomer": "O=C(O)CCc1cccc2ccccc12", "relative_enthalpy_kcal_per_mol": 0.0}
{"isomer": "C#Cc1cccc([C@@H](O)CCO)c1C#C", "relative_enthalpy_kcal_per_mol": 103.2}

C3H6N4OS (±0.4 kcal/mol)

{"isomer": "COc1nsnc1NN", "relative_enthalpy_kcal_per_mol": 0.0}
{"isomer": "CCN(O)c1nnsn1", "relative_enthalpy_kcal_per_mol": 26.4}
{"isomer": "COc1nnc(NN)s1", "relative_enthalpy_kcal_per_mol": 16.8}
{"isomer": "[N-]=[N+]=NCC(=O)NCS", "relative_enthalpy_kcal_per_mol": 3.7}

C11H5F3N2O (±0.7 kcal/mol)

{"isomer": "N#Cc1ccc(-c2cc(C(F)(F)F)no2)cc1", "relative_enthalpy_kcal_per_mol": 0.0}
{"isomer": "N#Cc1cc(-c2ccc(C(F)(F)F)cc2)no1", "relative_enthalpy_kcal_per_mol": 2.2}

C15H22ClN5O2S (±0.3 kcal/mol)

{"isomer": "NC(=O)[C@@H]1CC[C@@H](O[C@@H]2CC[C@H](Cl)[C@H](/C=N\\c3ncc[nH]3)S2)NC1", "relative_enthalpy_kcal_per_mol": 4.2}
{"isomer": "NC(=O)[C@@H]1CC[C@@H](O[C@@H]2CC[C@@H](Cl)[C@@H](/C=N\\c3ncc[nH]3)S2)NC1", "relative_enthalpy_kcal_per_mol": 4.2}
{"isomer": "NC(=O)[C@@H]1CC[C@@H](O[C@H]2CC[C@H](Cl)[C@@H](/C=N\\c3ncc[nH]3)S2)NC1", "relative_enthalpy_kcal_per_mol": 5.2}
{"isomer": "NC(=O)[C@@H]1CC[C@@H](O[C@H]2CC[C@H](Cl)[C@@H](/C=N/c3ncc[nH]3)S2)NC1", "relative_enthalpy_kcal_per_mol": 0.0}

C8H9FO (±0.5 kcal/mol)

{"isomer": "OCCc1cccc(F)c1", "relative_enthalpy_kcal_per_mol": 2.7}
{"isomer": "C=C/C=C(\\CF)C(=O)C=C", "relative_enthalpy_kcal_per_mol": 43.2}
{"isomer": "Oc1cccc(CCF)c1", "relative_enthalpy_kcal_per_mol": 0.0}
{"isomer": "O[C@@H](CF)c1ccccc1", "relative_enthalpy_kcal_per_mol": 2.9}
{"isomer": "CO[C@@H](F)c1ccccc1", "relative_enthalpy_kcal_per_mol": 6.9}

C13H15P (±0.6 kcal/mol)

{"isomer": "Cc1cccc2cccc(P(C)C)c12", "relative_enthalpy_kcal_per_mol": 0.0}
{"isomer": "CC#Cc1cccc(/C=C/P(C)C)c1", "relative_enthalpy_kcal_per_mol": 45.2}
{"isomer": "C#Cc1cccc2c1C[C@@H](P(C)C)C2", "relative_enthalpy_kcal_per_mol": 34.0}
{"isomer": "C#CCc1cccc(/C=C/P(C)C)c1", "relative_enthalpy_kcal_per_mol": 52.2}